Geometry, computed (isolated molecules, Å, at the energy minimum)

23
C8H13ClO
H -0.572 2.288 -3.250
H 0.904 -1.977 2.533
C -0.873 1.298 -1.389
H 0.519 1.401 0.187
C -1.163 0.278 0.907
C 1.364 -1.191 0.587
H -1.893 -0.428 0.507
H 2.089 -0.472 0.982
H 0.921 2.081 -2.294
C -0.183 0.647 -0.198
C -0.023 1.623 -2.592
H 0.230 0.408 2.543
H 0.209 0.702 -3.128
Cl -0.289 -1.747 -1.509
H -1.162 -0.607 2.872
H -0.306 -2.331 1.311
H 1.922 -2.065 0.251
H -1.720 1.167 1.197
O -2.053 1.564 -1.359
C -0.441 -0.335 2.101
C 0.698 -0.532 -0.611
H 1.451 -0.215 -1.328
C 0.369 -1.556 1.681
SMILES: CC(=O)[C@H]1CCCC[C@H]1Cl

23
C8H13ClO
H 2.210 -3.291 0.894
C 0.258 -0.452 0.268
H -1.757 2.809 -0.663
C 1.131 -1.673 0.008
H 1.932 0.898 0.445
H -2.813 0.561 -0.956
H 0.680 -2.859 1.708
O 1.462 -1.952 -1.124
C 0.161 2.061 0.002
C 1.566 -2.474 1.200
H -0.799 -0.742 -1.569
H 2.087 -1.826 1.908
H 0.009 -0.395 1.331
H -2.201 0.769 0.679
H 0.721 2.938 -0.325
C -1.037 -0.554 -0.523
C -1.131 1.926 -0.795
Cl -1.953 -2.005 0.024
H -0.893 1.861 -1.860
C 1.021 0.813 -0.150
H 1.328 0.694 -1.191
C -1.903 0.681 -0.369
H -0.081 2.212 1.058
SMILES: CC(=O)[C@H]1CCCC[C@@H]1Cl